Computed bonds broken and formed (isolated molecules, 298.15 K, bond dissociation enthalpies in kcal/mol, ±0.5 kcal/mol):

C#Cn1ncc(O)n1 + N (ammonia) → C#CN (aminoacetylene) + Oc1cn[nH]n1
Broken: C-N in C#Cn1ncc(O)n1 111.1, N-H in N (ammonia) 107.2
Formed: C-N in C#CN (aminoacetylene) 120.8, N-H in Oc1cn[nH]n1 100.8
ΔH = 218.3 - 221.6 = -3.3 kcal/mol